## Enthalpies of isomers, computed (gas phase, 298.15 K, ±0.9 kJ/mol)

### C4H7NO3

isomer: ΔH relative to the lowest isomer listed (kJ/mol)
C1N[C@H]2OCO[C@H]2O1: 0.0
C1N[C@H]2OCO[C@@H]2O1: 137.1

### C5H6F3NO2

O/N=C(\C[C@H]1CO1)C(F)(F)F: 0.0
O/N=C(/C[C@H]1CO1)C(F)(F)F: 14.6

### C14H15N3O

C(=C/[C@H]1CCNCO1)/c1nncc2ccccc12: 0.0
C(=C\[C@H]1CCNCO1)/c1nncc2ccccc12: 8.1